## Geometry and vibrations (calculated, gas phase, Å, at the energy minimum)

### COC1(Cc2nnc(CC(=O)O)s2)CC1, C9H12N2O3S

Frequencies (harmonic, cm-1): 10, 26, 43, 72, 72, 103, 141, 157, 205, 249, 282, 305, 314, 334, 370, 383, 441, 524, 544, 574, 619, 642, 649, 678, 745, 784, 808, 818, 850, 884, 896, 928, 935, 951, 986, 1023, 1048, 1082, 1105, 1118, 1150, 1162, 1185, 1192, 1223, 1238, 1249, 1291, 1299, 1345, 1364, 1384, 1454, 1459, 1468, 1480, 1481, 1507, 1515, 1516, 1520, 1525, 1829, 3015, 3050, 3058, 3080, 3118, 3122, 3147, 3149, 3152, 3238, 3252, 3392
Zero-point energy: 552 kJ/mol
Entropy at 298.15 K (vibrations below 60 cm^-1 counted as 60): 515.6 J/(mol K)
Rotational constants (GHz): 1.556, 0.242, 0.224

27
COC1(Cc2nnc(CC(=O)O)s2)CC1
C 1.1458 -1.1075 2.9927
O 0.8881 0.0794 2.2609
C 1.7901 0.2937 1.2126
C 1.5929 -0.6089 0.0189
C 0.2813 -0.3805 -0.6579
N 0.1809 -0.1884 -1.9396
N -1.1158 -0.0149 -2.3357
C -1.9727 -0.0877 -1.3598
C -3.4467 0.0989 -1.5383
C -4.0297 -0.0610 -2.9460
O -5.2157 -0.1898 -3.0772
O -3.2020 -0.0077 -3.9835
S -1.2369 -0.3583 0.1717
C 3.1668 0.7606 1.5733
C 2.1497 1.7201 0.9891
H 0.4816 -1.0941 3.8512
H 0.9390 -2.0022 2.4006
H 2.1826 -1.1388 3.3327
H 2.3678 -0.4263 -0.7236
H 1.6728 -1.6549 0.3224
H -3.9969 -0.5874 -0.8984
H -3.7210 1.1053 -1.2150
H -2.2729 0.0481 -3.6696
H 3.3815 0.8637 2.6263
H 3.9965 0.4501 0.9561
H 1.7083 2.4351 1.6653
H 2.2846 2.0535 -0.0291

### CN(C)CNC(=O)NCN, C5H14N4O

Frequencies (harmonic, cm-1): 54, 72, 86, 122, 127, 217, 248, 260, 278, 317, 371, 389, 400, 442, 490, 505, 624, 694, 698, 788, 844, 866, 886, 981, 1020, 1057, 1068, 1113, 1126, 1130, 1170, 1202, 1248, 1259, 1306, 1315, 1353, 1406, 1416, 1431, 1441, 1457, 1481, 1491, 1494, 1500, 1511, 1512, 1522, 1574, 1666, 1759, 2952, 2956, 2966, 3044, 3082, 3087, 3094, 3130, 3143, 3146, 3506, 3517, 3595, 3648
Zero-point energy: 560 kJ/mol
Entropy at 298.15 K (vibrations below 60 cm^-1 counted as 60): 441.1 J/(mol K)
Rotational constants (GHz): 2.143, 0.747, 0.657

24
CN(C)CNC(=O)NCN
C 2.1744 1.6755 -0.3470
N 1.2708 0.7253 0.2796
C 1.4933 0.6798 1.7165
C 1.4514 -0.5887 -0.3217
N 0.4615 -1.5286 0.1389
C -0.8513 -1.5077 -0.2967
O -1.5667 -2.4950 -0.2253
N -1.2674 -0.3059 -0.7914
C -2.6828 -0.1423 -1.0938
N -3.5965 -0.1950 0.0242
H 3.2301 1.4047 -0.1980
H 2.0136 2.6635 0.0789
H 1.9779 1.7229 -1.4170
H 2.5263 0.3891 1.9591
H 1.3025 1.6625 2.1426
H 0.8144 -0.0385 2.1678
H 2.4374 -1.0076 -0.0753
H 1.3981 -0.4537 -1.4053
H 0.7717 -2.4572 0.3638
H -0.7268 0.4968 -0.4956
H -2.9625 -0.9282 -1.7894
H -2.7885 0.8165 -1.5965
H -3.5153 -1.0992 0.4710
H -3.3658 0.5108 0.7103

### O=C(Oc1nn[nH]n1)c1ncc([N+](=O)[O-])cc1B(O)O, C7H5BN6O6

Frequencies (harmonic, cm-1): 29, 35, 40, 61, 67, 87, 122, 134, 142, 205, 228, 270, 284, 316, 359, 391, 412, 436, 466, 498, 532, 546, 579, 595, 601, 626, 674, 686, 726, 732, 758, 765, 767, 800, 829, 888, 928, 971, 988, 1032, 1032, 1063, 1081, 1097, 1145, 1153, 1164, 1198, 1225, 1270, 1277, 1317, 1360, 1381, 1388, 1417, 1463, 1479, 1504, 1570, 1586, 1613, 1650, 1815, 3222, 3232, 3659, 3718, 3857
Zero-point energy: 416 kJ/mol
Entropy at 298.15 K (vibrations below 60 cm^-1 counted as 60): 550.0 J/(mol K)
Rotational constants (GHz): 0.412, 0.293, 0.199

25
O=C(Oc1nn[nH]n1)c1ncc([N+](=O)[O-])cc1B(O)O
O 2.3707 1.5140 -1.3635
C 1.7434 0.5104 -1.1756
O 2.2992 -0.6690 -1.5753
C 1.9003 -1.8229 -1.0086
N 1.6641 -1.9656 0.3076
N 1.3737 -3.2339 0.4694
N 1.4663 -3.7728 -0.7268
N 1.7969 -2.9383 -1.7021
C 0.3421 0.4716 -0.6326
N -0.4244 -0.4177 -1.2742
C -1.6990 -0.5217 -0.9204
C -2.2124 0.2404 0.1185
N -3.6170 0.0668 0.5058
O -4.0376 0.7554 1.4201
O -4.2683 -0.7581 -0.1177
C -1.4213 1.1490 0.7897
C -0.0858 1.3147 0.4020
B 0.7407 2.4062 1.2125
O 1.8590 3.0328 0.8018
O 0.1918 2.7320 2.4147
H 1.3085 -4.7536 -0.8844
H -2.3205 -1.2232 -1.4562
H -1.8314 1.7255 1.6047
H 2.1603 2.7449 -0.0693
H 0.7008 3.4133 2.8599